**Reaction energies (computed, gas phase, 298.15 K, from a machine-learned potential, ±0.6 kcal/mol)**

reaction	type	heat of reaction (kcal/mol)
C#CCC(C=O)CC(=C)C + [H][H] → C#CCC(C=O)CC(C)C	hydrogenation of the C=C bond	-27.2
C#CCC(C=O)CC(=C)C + C=CC=C → C#CCC(C=O)CC1(C)CC=CCC1	Diels-Alder reaction with 1,3-butadiene	-36.2
C#CCC(C=O)CC(=C)C + ClCl → C#CC(Cl)C(C=O)CC(=C)C + Cl	chlorination of a saturated carbon	-25.9
C#CCC(C=O)CC(=C)C + [H][H] → C=CCC(C=O)CC(=C)C	hydrogenation of the C#C bond to C=C	-39.5
C#CCC(C=O)CC(=C)C + OO → C#CCC(CC(=C)C)C(=O)O + O	oxidation of the C(=O)-H group with hydrogen peroxide	-88.3
C#CCC(C=O)CC(=C)C + [H][H] → C#CCC(CO)CC(=C)C	hydrogenation of the C=O bond	-17.9
C#CCC(C=O)CC(=C)C + O → C#CCC(C=O)CC(C)CO	addition of water to the C=C bond	-6.9
C#CCC(C=O)CC(=C)C + O → C#CCC(CC(=C)C)C(O)O	hydration of the carbonyl group	-8.5
CN(C)COC(=O)C(O)F + ClCl → CN(CCl)COC(=O)C(O)F + Cl	chlorination of a saturated carbon	-31.1
CN(C)COC(=O)C(O)F + C → CC(=O)OCN(C)C + OCF	exchange of groups with methane	3.2
CN(C)COC(=O)C(O)F + ClCl → CN(C)C(Cl)OC(=O)C(O)F + Cl	chlorination of a saturated carbon	-30.1
CN(C)COC(=O)C(O)F → CN(C)COC(=O)C(=O)F + [H][H]	loss of hydrogen from the alcohol	16.3
CN(C)COC(=O)C(O)F + O → CN(C)CO + O=C(O)C(O)F	hydrolysis of the C(=O)-O bond	5.8
CN(C)COC(=O)C(O)F + C → CC(O)F + CN(C)COC=O	exchange of groups with methane	3.6